## Conformers, computed (isolated molecules, atoms numbered as in the SMILES, hydrogens last, from a machine-learned potential, ±0.1 kcal/mol)

### O=C(Cc1cccn1C(=O)Nc1ncc[nH]1)n1cccn1

| conformer | shape | ΔE (kcal/mol) |
| --- | --- | --- |
| 1 | O1-C2-C3-C4 75°; C2-C3-C4-C5 92°; C7-N8-C9-O10 24°; N8-C9-N11-C12 -175°; C9-N11-C12-N13 177°; hydrogen bond N11-H···O1 1.83 Å; hydrogen bond N16-H···O10 2.04 Å | 0.00 |
| 2 | O1-C2-C3-C4 0°; C2-C3-C4-C5 -116°; C7-N8-C9-O10 -155°; N8-C9-N11-C12 -178°; C9-N11-C12-N13 -179°; hydrogen bond N16-H···O10 2.07 Å | 0.11 |
| 3 | O1-C2-C3-C4 -7°; C2-C3-C4-C5 118°; C7-N8-C9-O10 157°; N8-C9-N11-C12 177°; C9-N11-C12-N13 -179°; hydrogen bond N16-H···O10 2.07 Å | 0.13 |
| 4 | O1-C2-C3-C4 -27°; C2-C3-C4-C5 123°; C7-N8-C9-O10 -22°; N8-C9-N11-C12 170°; C9-N11-C12-N13 -176°; hydrogen bond N16-H···O10 2.07 Å | 2.58 |

### O=C(Cc1cccnc1)n1nnc2ccncc21

| conformer | shape | ΔE (kcal/mol) |
| --- | --- | --- |
| 1 | O1-C2-C3-C4 96°; C2-C3-C4-C5 104°; O1-C2-N10-N11 177° | 0.00 |
| 2 | O1-C2-C3-C4 -92°; C2-C3-C4-C5 71°; O1-C2-N10-N11 -177° | 0.01 |
| 3 | O1-C2-C3-C4 -1°; C2-C3-C4-C5 -93°; O1-C2-N10-N11 179° | 1.06 |
| 4 | O1-C2-C3-C4 108°; C2-C3-C4-C5 -29°; O1-C2-N10-N11 -7° | 7.38 |

### O=C(Cc1cccnn1)[C@H]1CC[C@H]2C[C@H]3OCCC[C@@H]3OC[C@@H]2C1

| conformer | shape | ΔE (kcal/mol) |
| --- | --- | --- |
| 1 | O1-C2-C3-C4 -95°; C2-C3-C4-C5 80°; O1-C2-C10-C11 -110° | 0.00 |
| 2 | O1-C2-C3-C4 19°; C2-C3-C4-C5 -62°; O1-C2-C10-C11 -106° | 0.58 |
| 3 | O1-C2-C3-C4 39°; C2-C3-C4-C5 -67°; O1-C2-C10-C11 -12° | 0.85 |
| 4 | O1-C2-C3-C4 118°; C2-C3-C4-C5 168°; O1-C2-C10-C11 -45° | 1.54 |
| 5 | O1-C2-C3-C4 -30°; C2-C3-C4-C5 63°; O1-C2-C10-C11 -13° | 1.63 |

### O=C(Cc1cccnn1)[C@H]1CC[C@H]2C[C@@H]3OCCC[C@H]3OC[C@@H]2C1

| conformer | shape | ΔE (kcal/mol) |
| --- | --- | --- |
| 1 | O1-C2-C3-C4 -34°; C2-C3-C4-C5 66°; O1-C2-C10-C11 -126°; C2 on C10 axial; C14 on C13 equatorial; C22 on C23 equatorial; C14 on C15 equatorial; O21 on C20 equatorial | 0.00 |
| 2 | O1-C2-C3-C4 -104°; C2-C3-C4-C5 85°; O1-C2-C10-C11 -111° | 0.47 |
| 3 | O1-C2-C3-C4 73°; C2-C3-C4-C5 -65°; O1-C2-C10-C11 -114° | 0.86 |
| 4 | O1-C2-C3-C4 -137°; C2-C3-C4-C5 -138°; O1-C2-C10-C11 -131°; C2 on C10 axial; C14 on C13 equatorial; C22 on C23 equatorial; C14 on C15 equatorial; O21 on C20 equatorial | 1.13 |
| 5 | O1-C2-C3-C4 7°; C2-C3-C4-C5 -57°; O1-C2-C10-C11 -56°; C2 on C10 axial; C14 on C13 equatorial; C22 on C23 equatorial; C14 on C15 equatorial; O21 on C20 equatorial | 2.00 |

### O=C(Cc1cccnn1)c1nnc2c(n1)CCC2

| conformer | shape | ΔE (kcal/mol) |
| --- | --- | --- |
| 1 | O1-C2-C3-C4 -130°; C2-C3-C4-C5 -151°; O1-C2-C10-N11 -157° | 0.00 |
| 2 | O1-C2-C3-C4 -130°; C2-C3-C4-C5 -151°; O1-C2-C10-N11 -158° | 0.00 |
| 3 | O1-C2-C3-C4 -8°; C2-C3-C4-C5 61°; O1-C2-C10-N11 -168° | 0.42 |
| 4 | O1-C2-C3-C4 6°; C2-C3-C4-C5 -60°; O1-C2-C10-N11 176° | 0.46 |

### O=C(Cc1ccn(C#Cc2ccccc2)n1)[C@H]1CCSCS1

| conformer | shape | ΔE (kcal/mol) |
| --- | --- | --- |
| 1 | O1-C2-C3-C4 -135°; C2-C3-C4-C5 94°; O1-C2-C17-C18 -38°; C2 on C17 axial | 0.00 |
| 2 | O1-C2-C3-C4 99°; C2-C3-C4-C5 -85°; O1-C2-C17-C18 -17°; C2 on C17 equatorial | 0.87 |
| 3 | O1-C2-C3-C4 -39°; C2-C3-C4-C5 53°; O1-C2-C17-C18 -22°; C2 on C17 axial | 0.93 |
| 4 | O1-C2-C3-C4 137°; C2-C3-C4-C5 136°; O1-C2-C17-C18 -1°; C2 on C17 equatorial | 1.12 |
| 5 | O1-C2-C3-C4 -136°; C2-C3-C4-C5 89°; O1-C2-C17-C18 -34°; C2 on C17 equatorial | 1.37 |